## Computed heats of reaction (isolated molecules, 298.15 K, ±5 kJ/mol)

reaction: heat of reaction (kJ/mol); ΔG (kJ/mol)
- CS(=O)(=O)C1CC(NC(=O)Nc2cnno2)CN1C(F)(F)F + ClCl -> CS(=O)(=O)C1CC(NC(=O)Nc2onnc2Cl)CN1C(F)(F)F + Cl: -86.7; -86.7
- CS(=O)(=O)C1CC(NC(=O)Nc2cnno2)CN1C(F)(F)F + O[N+](=O)[O-] -> CS(=O)(=O)C1CC(NC(=O)Nc2onnc2[N+](=O)[O-])CN1C(F)(F)F + O: -97.2; -89.1
- CS(=O)(=O)C1CC(SCc2cnc(NO)s2)CCCN1 + ClCl -> CS(=O)(=O)C1CC(SC(Cl)c2cnc(NO)s2)CCCN1 + Cl: -112.8; -110.2
- CS(=O)(=O)C1CC(SCc2cnc(NO)s2)CCCN1 + ClCl -> CS(=O)(=O)C1CC(SCc2cnc(NO)s2)C(Cl)CCN1 + Cl: -139.6; -135.6